## Computed acidities of N#CCC(=S)CN (isolated molecules, 298.15 K, from a machine-learned potential, ±0.019 eV)

ion formed: atom | deprotonation enthalpy (eV)
- N#C[CH-]C(=S)CN: C | 13.847